Conformers, computed (gas phase, atoms numbered as in the SMILES, hydrogens last, ±0.4 kJ/mol)

N#Cc1ccc([C@@H]2CC[C@H](C=O)CC2)cc1

conformer: shape | ΔE (kJ/mol)
1: C5-C6-C7-C8 64°; C9-C10-C11-O12 -128°; C6 on C7 equatorial; C11 on C10 axial | 0.0
2: C5-C6-C7-C8 -117°; C9-C10-C11-O12 120°; C6 on C7 equatorial; C11 on C10 axial | 12.2
3: C5-C6-C7-C8 -112°; C9-C10-C11-O12 -117° | 24.4
4: C5-C6-C7-C8 -113°; C9-C10-C11-O12 -114° | 25.3
5: C5-C6-C7-C8 -115°; C9-C10-C11-O12 -123° | 26.5

N#Cc1ccc([C@@H]2CC[C@H](CO)CC2)cc1

1: C5-C6-C7-C8 179°; C9-C10-C11-O12 62°; C10-C11-O12-H27 180°; C6 on C7 axial; C11 on C10 equatorial | 0.0
2: C5-C6-C7-C8 -1°; C9-C10-C11-O12 -62°; C10-C11-O12-H27 -178°; C6 on C7 axial; C11 on C10 equatorial | 1.6
3: C5-C6-C7-C8 60°; C9-C10-C11-O12 59°; C10-C11-O12-H27 66°; C6 on C7 axial; C11 on C10 equatorial | 7.8
4: C5-C6-C7-C8 -115°; C9-C10-C11-O12 174°; C10-C11-O12-H27 69°; C6 on C7 axial; C11 on C10 equatorial | 8.1
5: C5-C6-C7-C8 -127°; C9-C10-C11-O12 172°; C10-C11-O12-H27 179° | 14.3

N#Cc1ccc([C@@H]2CC[C@H]([N+](=O)[O-])CC2)cc1

1: C5-C6-C7-C8 -118°; C9-C10-N11-O12 119°; C6 on C7 equatorial; N11 on C10 axial | 0.0
2: C5-C6-C7-C8 -116°; C9-C10-N11-O12 117°; C6 on C7 axial; N11 on C10 equatorial | 10.2
3: C5-C6-C7-C8 -103°; C9-C10-N11-O12 -36° | 21.0
4: C5-C6-C7-C8 -117°; C9-C10-N11-O12 112° | 21.1
5: C5-C6-C7-C8 -114°; C9-C10-N11-O12 -64° | 21.2

N#Cc1ccc([C@@H]2CC[C@@H]([N+](=O)[O-])CC2)cc1

1: C5-C6-C7-C8 62°; C9-C10-N11-O12 -118°; C6 on C7 equatorial; N11 on C10 equatorial | 0.0
2: C5-C6-C7-C8 -143°; C9-C10-N11-O12 -122° | 26.7
3: C5-C6-C7-C8 55°; C9-C10-N11-O12 -90° | 26.9